Calculated isomers (isolated molecules, 298.15 K)

C7H10O2 (±0.19 kcal/mol)

isomer	ΔH relative to the lowest isomer listed (kcal/mol)
CC#C[C@H]1O[C@H]1CCO	0.0
CC#C[C@H]1O[C@@H]1CCO	0.1

C9H10N2O3 (±0.2 kcal/mol)

isomer	ΔH relative to the lowest isomer listed (kcal/mol)
O=[N+]([O-])c1ccc(C/N=C/CO)cc1	0.0
O=[N+]([O-])c1ccc(C/N=C\CO)cc1	7.0

C6H8F4O3 (±0.6 kcal/mol)

isomer	ΔH relative to the lowest isomer listed (kcal/mol)
CC(=O)O[C@H](CCF)OC(F)(F)F	0.0
CC(=O)O[C@H](CF)COC(F)(F)F	4.1
O=C(COC(F)(F)F)C[C@H](O)CF	16.3

C6H11NOS (±0.4 kcal/mol)

isomer	ΔH relative to the lowest isomer listed (kcal/mol)
C=C[C@H](OC(C)=N)SC	0.0
C=CC[C@H]1N[C@@H]1[S@](C)=O	33.4